Calculated positions (Å) and forces (eV/Å, ±0.009), distorted molecules. Atoms in the order of the SMILES, hydrogens last

## FCc1cc(-c2ccc(Cl)cc2)on1

Energy above the relaxed shape: 4.957 eV

atom,x (Å),y (Å),z (Å),Fx (eV/Å),Fy (eV/Å),Fz (eV/Å)
F1,1.770,2.765,3.454,-2.081,-2.891,0.298
C2,0.815,1.522,3.745,1.524,4.396,3.032
C3,0.194,1.028,2.549,5.738,0.770,-1.768
C4,0.909,0.673,1.298,-3.554,-0.619,-1.136
C5,-0.250,0.263,0.460,4.824,2.667,8.508
C6,-0.333,-0.378,-0.695,2.153,-3.219,-5.375
C7,0.868,-0.572,-1.531,-0.465,4.547,6.736
C8,0.593,-0.907,-2.716,4.012,-3.692,-11.151
C9,-0.559,-1.483,-3.371,-1.538,2.271,3.792
Cl10,-0.819,-2.060,-4.917,0.811,-0.226,-1.011
C11,-1.685,-1.308,-2.559,0.625,-2.658,0.715
C12,-1.474,-0.933,-1.181,4.209,-0.364,-5.562
O13,-1.277,0.292,1.244,-4.014,0.873,1.572
N14,-1.037,0.937,2.652,-3.224,-2.136,-3.690
H15,0.059,2.009,4.515,1.522,-1.261,-1.747
H16,1.475,0.821,4.244,0.059,0.052,-0.076
H17,1.961,0.612,1.005,-0.565,0.391,0.592
H18,1.796,0.032,-1.239,-1.217,-1.512,-0.555
H19,1.572,-0.941,-3.501,-2.502,0.201,2.053
H20,-2.621,-1.856,-2.852,0.707,1.192,0.353
H21,-2.273,-0.729,-0.749,-7.022,1.220,4.423

## N/C(=C\c1ccccc1)C1CC1

Energy above the relaxed shape: 0.442 eV

atom,x (Å),y (Å),z (Å),Fx (eV/Å),Fy (eV/Å),Fz (eV/Å)
N1,-1.996,0.268,0.458,-0.060,0.670,0.502
C2,-0.737,0.729,0.866,1.628,-2.109,-1.520
C3,0.457,0.107,0.537,-1.400,0.392,-0.432
C4,0.599,-1.023,-0.404,-2.051,-1.226,1.180
C5,-0.336,-2.142,-0.408,2.358,2.776,-0.308
C6,-0.104,-3.162,-1.260,-1.489,-2.429,-1.059
C7,0.983,-3.225,-2.124,0.991,1.050,0.489
C8,1.940,-2.213,-2.059,-1.546,-0.146,0.392
C9,1.681,-1.131,-1.229,2.471,1.333,-0.071
C10,-0.791,1.894,1.701,0.351,1.537,1.390
C11,-0.984,3.258,1.086,0.526,-0.355,0.877
C12,0.343,2.921,1.732,-0.608,-0.257,0.422
H13,-2.650,1.033,0.353,0.037,-0.102,0.090
H14,-2.017,-0.313,-0.350,0.186,-0.407,-0.459
H15,1.392,0.525,0.880,-0.139,0.196,0.184
H16,-1.139,-2.109,0.254,-1.213,-0.212,0.927
H17,-0.860,-3.984,-1.301,0.800,0.655,0.069
H18,1.161,-4.031,-2.782,-0.164,-0.868,-0.481
H19,2.826,-2.213,-2.637,0.620,-0.164,-0.534
H20,2.476,-0.340,-1.166,-0.923,-0.668,-0.109
H21,-1.319,1.727,2.644,0.210,0.188,-0.210
H22,-0.976,3.278,0.034,-0.069,0.150,-1.104
H23,-1.621,3.962,1.574,-0.300,0.238,0.158
H24,1.180,2.769,1.055,-0.189,0.009,0.320
H25,0.558,3.367,2.715,-0.028,-0.253,-0.715

## C=C[C@H](Cl)N/C=C/Cl

Energy above the relaxed shape: 1.271 eV

atom,x (Å),y (Å),z (Å),Fx (eV/Å),Fy (eV/Å),Fz (eV/Å)
C1,-0.266,-2.283,-1.203,1.048,2.352,0.632
C2,-0.457,-1.818,0.040,-1.291,-1.517,-1.446
C3,-0.320,-0.422,0.465,0.624,-4.353,6.065
Cl4,-1.716,0.032,1.549,-0.940,0.146,0.317
N5,0.006,0.385,-0.437,-1.152,5.849,-10.682
C6,0.454,1.707,-0.289,0.619,0.330,3.762
C7,0.751,2.173,0.985,-0.067,0.413,-3.149
Cl8,1.470,3.748,1.151,-0.163,-0.277,0.044
H9,-0.456,-3.260,-1.481,-0.387,-1.752,-0.244
H10,0.223,-1.660,-1.935,-0.103,0.109,-0.271
H11,-0.925,-2.531,0.680,-0.101,0.056,0.916
H12,0.500,-0.385,1.176,0.102,-0.240,0.702
H13,-0.656,0.340,-1.358,2.056,-0.084,2.764
H14,0.597,2.369,-1.136,-0.091,-0.575,-0.081
H15,0.586,1.665,1.894,-0.152,-0.457,0.672

## C[S@](=O)/C=C/[C@@H]1C[C@H]1CN

Energy above the relaxed shape: 3.236 eV

atom,x (Å),y (Å),z (Å),Fx (eV/Å),Fy (eV/Å),Fz (eV/Å)
C1,0.556,-1.841,3.438,-1.806,4.177,-2.092
S2,-0.847,-2.212,2.258,-1.207,2.359,2.394
O3,-0.704,-3.517,1.681,0.885,-2.060,-1.235
C4,-0.566,-0.941,1.100,-0.151,3.448,1.953
C5,-0.322,-1.199,-0.158,0.606,-6.016,0.873
C6,0.012,-0.400,-1.227,5.019,5.301,2.300
C7,1.491,0.058,-1.474,-2.859,2.379,-2.188
C8,0.441,1.089,-0.901,0.080,-0.061,-1.259
C9,-0.075,2.263,-1.886,0.144,-1.976,5.002
N10,-1.367,2.657,-1.442,-3.363,-3.407,2.081
H11,1.466,-1.949,2.856,0.270,-0.072,0.583
H12,0.304,-0.693,3.809,0.964,-2.947,-0.985
H13,0.288,-2.496,4.182,0.306,-1.565,1.886
H14,-0.698,0.182,1.555,0.326,-2.922,-1.152
H15,-0.184,-2.374,-0.390,-0.600,2.410,0.660
H16,-0.599,-0.385,-1.972,-3.216,-0.476,-4.964
H17,2.223,-0.162,-0.745,0.844,-0.736,0.110
H18,1.724,0.334,-2.611,-0.058,-1.040,2.818
H19,0.464,1.354,0.175,0.250,-0.197,-0.928
H20,0.556,3.107,-1.837,0.925,0.713,-0.257
H21,-0.151,1.790,-2.753,0.435,-1.559,-4.367
H22,-1.839,3.224,-2.054,-0.643,2.540,-1.950
H23,-2.143,1.835,-1.533,2.852,1.709,0.719

## ClC\C=C/C=C/C=C/[C@H]1CO1

Energy above the relaxed shape: 0.654 eV

atom,x (Å),y (Å),z (Å),Fx (eV/Å),Fy (eV/Å),Fz (eV/Å)
Cl1,-3.200,3.465,-2.282,-0.005,0.000,0.001
C2,-2.062,3.685,-0.903,0.004,0.035,-0.008
C3,-0.655,3.531,-1.354,0.013,0.015,-0.022
C4,0.124,2.462,-1.113,-0.014,-0.006,0.007
C5,-0.261,1.260,-0.406,-0.028,0.116,-0.053
C6,0.593,0.243,-0.177,-0.187,0.005,0.055
C7,0.222,-0.971,0.513,2.905,-1.271,-0.231
C8,1.195,-1.976,0.705,-10.480,0.216,2.848
C9,0.678,-3.221,1.431,1.577,0.861,-0.847
C10,1.337,-4.496,1.137,-0.045,-0.126,0.074
O11,1.653,-3.780,2.327,-0.079,-0.189,0.135
H12,-2.350,2.963,-0.149,-0.002,-0.011,0.003
H13,-2.251,4.687,-0.528,-0.001,-0.021,0.000
H14,-0.252,4.351,-1.935,-0.005,-0.011,0.012
H15,1.140,2.484,-1.490,-0.004,-0.002,0.010
H16,-1.284,1.161,-0.063,-0.006,0.003,0.007
H17,1.620,0.326,-0.520,-0.020,0.004,-0.002
H18,-0.804,-1.052,0.856,0.203,-0.289,0.084
H19,2.104,-1.921,0.421,6.081,0.399,-1.914
H20,-0.338,-3.254,1.811,0.076,0.312,-0.150
H21,2.125,-4.519,0.395,-0.006,-0.015,-0.016
H22,0.793,-5.420,1.285,0.021,-0.025,0.008

## COC/N=C/C=C/C1CCC1

Energy above the relaxed shape: 0.408 eV

atom,x (Å),y (Å),z (Å),Fx (eV/Å),Fy (eV/Å),Fz (eV/Å)
C1,-4.004,0.903,1.522,1.877,0.341,0.692
O2,-4.026,-0.225,0.701,0.141,-1.172,-0.033
C3,-3.473,-1.403,1.323,-0.427,0.843,0.405
N4,-2.029,-1.571,1.258,0.179,1.463,-1.406
C5,-1.389,-0.750,0.459,0.360,-2.089,2.265
C6,0.072,-0.871,0.371,-1.925,0.254,-0.258
C7,0.753,-0.039,-0.400,0.919,0.152,-0.459
C8,2.215,-0.135,-0.584,0.774,1.062,-1.125
C9,3.038,1.197,-0.439,1.920,-2.672,0.430
C10,3.957,0.732,-1.630,-0.719,0.539,0.447
C11,2.778,-0.153,-2.071,0.922,-2.400,0.947
H12,-4.535,0.755,2.468,-0.293,0.021,-0.224
H13,-2.934,1.154,1.822,-1.109,-0.102,-0.364
H14,-4.397,1.725,0.937,-0.196,0.111,0.147
H15,-3.947,-2.246,0.826,0.064,-0.052,-0.023
H16,-3.789,-1.395,2.393,0.347,-0.123,-0.596
H17,-1.858,0.042,-0.070,-0.567,0.579,-0.522
H18,0.506,-1.676,0.912,0.447,-0.446,0.366
H19,0.246,0.746,-0.967,0.010,-0.167,0.188
H20,2.674,-0.933,0.002,-0.161,0.039,-0.032
H21,3.536,1.339,0.512,-0.023,0.195,0.207
H22,2.460,2.007,-0.682,-1.392,2.046,-0.632
H23,4.288,1.512,-2.330,0.064,-0.377,0.279
H24,4.796,0.141,-1.239,-0.213,0.215,-0.297
H25,3.020,-1.178,-2.475,-0.258,1.050,0.305
H26,2.115,0.325,-2.738,-0.741,0.692,-0.708